Calculated conformers (gas phase, atoms numbered as in the SMILES, hydrogens last, ±0.1 kcal/mol):

CS(=O)(=O)C/C=C\c1ccncc1

| conformer | shape | relative energy (kcal/mol) |
| --- | --- | --- |
| 1 | C1-S2-C5-C6 -175°; S2-C5-C6-C7 -112°; C6-C7-C8-C9 48° | 0.00 |
| 2 | C1-S2-C5-C6 67°; S2-C5-C6-C7 -111°; C6-C7-C8-C9 -51° | 0.31 |
| 3 | C1-S2-C5-C6 -59°; S2-C5-C6-C7 -107°; C6-C7-C8-C9 45° | 0.34 |

CS(=O)(=O)O/C=C/CO

| conformer | shape | relative energy (kcal/mol) |
| --- | --- | --- |
| 1 | C1-S2-O5-C6 -78°; S2-O5-C6-C7 155°; C6-C7-C8-O9 -2°; C7-C8-O9-H17 -71° | 0.00 |
| 2 | C1-S2-O5-C6 77°; S2-O5-C6-C7 -151°; C6-C7-C8-O9 -5°; C7-C8-O9-H17 175° | 0.14 |
| 3 | C1-S2-O5-C6 -179°; S2-O5-C6-C7 -180°; C6-C7-C8-O9 119°; C7-C8-O9-H17 -58° | 0.51 |
| 4 | C1-S2-O5-C6 -165°; S2-O5-C6-C7 -136°; C6-C7-C8-O9 -7°; C7-C8-O9-H17 -67° | 0.96 |
| 5 | C1-S2-O5-C6 -177°; S2-O5-C6-C7 -9°; C6-C7-C8-O9 -119°; C7-C8-O9-H17 51° | 1.49 |

17
CS(=O)(=O)O/C=C/CO conformer 1, 0.00 kcal/mol
C -1.6595 0.9607 -1.8598
S -1.9958 -0.5421 -1.0120
O -1.3117 -1.6005 -1.6730
O -3.3785 -0.6216 -0.7186
O -1.2956 -0.2765 0.3971
C 0.0910 -0.4041 0.4657
C 0.7565 0.2590 1.4003
C 2.2381 0.1351 1.5857
O 2.8497 -0.7830 0.7035
H -2.1099 1.7787 -1.3067
H -2.1062 0.8693 -2.8460
H -0.5829 1.0813 -1.9422
H 0.5276 -1.0780 -0.2553
H 0.2179 0.9108 2.0767
H 2.4534 -0.1169 2.6284
H 2.7112 1.0975 1.3904
H 2.5947 -1.6698 0.9658

17
CS(=O)(=O)O/C=C/CO conformer 2, 0.14 kcal/mol
C 1.8784 1.5918 0.9835
S 0.7548 0.8084 2.0860
O 1.2415 -0.4951 2.3822
O 0.3910 1.7148 3.1117
O -0.5482 0.6821 1.1759
C -0.5678 -0.3232 0.2086
C -1.2812 -0.1360 -0.8921
C -1.4152 -1.1747 -1.9535
O -0.5877 -2.2779 -1.6364
H 2.0255 0.9492 0.1199
H 1.4662 2.5540 0.6972
H 2.8113 1.7169 1.5263
H -0.0175 -1.2178 0.4531
H -1.8120 0.7958 -1.0352
H -2.4635 -1.4811 -2.0279
H -1.1324 -0.7393 -2.9174
H -0.7431 -2.9680 -2.2816

17
CS(=O)(=O)O/C=C/CO conformer 3, 0.51 kcal/mol
C 0.3615 -3.1225 -1.0016
S -0.7287 -1.7586 -0.8749
O -1.7180 -2.0065 0.1172
O -1.1252 -1.3226 -2.1694
O 0.3382 -0.7189 -0.2863
C -0.1494 0.5521 -0.0059
C 0.6610 1.4821 0.4795
C 0.1635 2.8543 0.7943
O 0.3189 3.1766 2.1686
H 1.1680 -2.8617 -1.6787
H -0.2301 -3.9395 -1.4056
H 0.7302 -3.3683 -0.0114
H -1.1980 0.7093 -0.2186
H 1.6996 1.2500 0.6744
H -0.8794 2.9536 0.4806
H 0.7436 3.6028 0.2582
H -0.1559 2.5179 2.6796

17
CS(=O)(=O)O/C=C/CO conformer 4, 0.96 kcal/mol
C 2.7197 -1.4126 1.1957
S 1.8943 -0.4755 -0.0332
O 2.4079 0.8502 -0.0514
O 1.8099 -1.2167 -1.2466
O 0.4543 -0.4662 0.6627
C -0.6072 -0.0760 -0.1597
C -1.5159 0.7685 0.3037
C -2.7121 1.1910 -0.4929
O -2.6974 0.7340 -1.8295
H 2.6378 -0.8893 2.1428
H 3.7577 -1.4721 0.8804
H 2.2728 -2.3999 1.2433
H -0.6273 -0.5472 -1.1304
H -1.4011 1.1789 1.2986
H -3.6191 0.7825 -0.0473
H -2.7999 2.2809 -0.4502
H -1.9742 1.1695 -2.2859

CS(=O)(=O)O/C=C\CS

| conformer | shape | relative energy (kcal/mol) |
| --- | --- | --- |
| 1 | C1-S2-O5-C6 -79°; S2-O5-C6-C7 138°; C6-C7-C8-S9 -96°; C7-C8-S9-H17 -59° | 0.00 |
| 2 | C1-S2-O5-C6 171°; S2-O5-C6-C7 104°; C6-C7-C8-S9 -111°; C7-C8-S9-H17 66° | 0.10 |
| 3 | C1-S2-O5-C6 -79°; S2-O5-C6-C7 140°; C6-C7-C8-S9 -96°; C7-C8-S9-H17 -174° | 0.22 |
| 4 | C1-S2-O5-C6 -149°; S2-O5-C6-C7 -153°; C6-C7-C8-S9 -102°; C7-C8-S9-H17 -61° | 1.87 |

17
CS(=O)(=O)O/C=C\CS conformer 1, 0.00 kcal/mol
C 0.9738 1.9171 0.3205
S -0.3937 1.9973 -0.7801
O -1.3462 2.9245 -0.2926
O 0.0884 2.0568 -2.1176
O -1.0659 0.5624 -0.5448
C -0.4773 -0.5287 -1.1771
C -0.3321 -1.6712 -0.5154
C -0.7006 -1.8671 0.9154
S 0.7215 -1.6648 2.0417
H 1.5939 1.0675 0.0487
H 0.5953 1.8119 1.3320
H 1.5222 2.8480 0.2045
H -0.1993 -0.3628 -2.2062
H 0.0965 -2.5025 -1.0583
H -1.4121 -1.1112 1.2391
H -1.1426 -2.8459 1.0798
H 1.4785 -2.6313 1.5106

17
CS(=O)(=O)O/C=C\CS conformer 2, 0.10 kcal/mol
C 0.4904 -0.1360 2.7566
S 0.4693 0.7667 1.2553
O 0.1563 2.1325 1.5009
O 1.6198 0.4358 0.4819
O -0.8044 0.0487 0.6116
C -1.2812 0.6521 -0.5653
C -1.0508 0.1030 -1.7516
C -0.2272 -1.1147 -1.9866
S 1.3170 -0.7172 -2.8637
H 1.3562 0.2193 3.3087
H 0.5914 -1.1914 2.5259
H -0.4253 0.0707 3.3002
H -1.8395 1.5595 -0.3977
H -1.4701 0.6047 -2.6133
H -0.7500 -1.8096 -2.6421
H 0.0047 -1.6246 -1.0568
H 1.8434 0.0005 -1.8639

17
CS(=O)(=O)O/C=C\CS conformer 3, 0.22 kcal/mol
C -1.1476 1.5523 1.0388
S 0.5834 1.6055 1.3341
O 0.8455 1.1238 2.6472
O 1.1086 2.8381 0.8768
O 1.1144 0.5233 0.2796
C 0.9855 -0.8193 0.6162
C 0.6366 -1.6991 -0.3160
C 0.2906 -1.3272 -1.7195
S -1.5297 -1.1863 -1.8140
H -1.5079 0.5487 1.2469
H -1.5992 2.2692 1.7192
H -1.3313 1.8238 0.0043
H 1.2231 -1.0572 1.6417
H 0.5791 -2.7372 -0.0217
H 0.6186 -2.0984 -2.4105
H 0.7398 -0.3763 -1.9886
H -1.6093 -0.9839 -3.1344

17
CS(=O)(=O)O/C=C\CS conformer 4, 1.87 kcal/mol
C -0.0904 -2.8004 -0.9389
S 0.7694 -1.8992 0.2937
O 0.3175 -2.3055 1.5769
O 2.1626 -1.8689 0.0003
O 0.1481 -0.4583 -0.0309
C 0.9459 0.6598 0.1984
C 0.3802 1.8265 0.4807
C -1.0836 2.0530 0.6297
S -1.8349 2.8423 -0.8336
H -1.1562 -2.6785 -0.7745
H 0.2080 -2.4327 -1.9151
H 0.1991 -3.8400 -0.8093
H 2.0055 0.4914 0.0858
H 1.0451 2.6731 0.5832
H -1.2961 2.6645 1.5027
H -1.6123 1.1090 0.7380
H -1.1079 3.9640 -0.7872

C[S@](=O)/C=C\CCC#N

| conformer | shape | relative energy (kcal/mol) |
| --- | --- | --- |
| 1 | C1-S2-C4-C5 -123°; C4-C5-C6-C7 106°; C5-C6-C7-C8 -63° | 0.00 |
| 2 | C1-S2-C4-C5 132°; C4-C5-C6-C7 -89°; C5-C6-C7-C8 -56° | 0.10 |
| 3 | C1-S2-C4-C5 139°; C4-C5-C6-C7 -92°; C5-C6-C7-C8 -170° | 1.29 |
| 4 | C1-S2-C4-C5 -119°; C4-C5-C6-C7 -125°; C5-C6-C7-C8 -62° | 1.55 |
| 5 | C1-S2-C4-C5 100°; C4-C5-C6-C7 91°; C5-C6-C7-C8 171° | 1.81 |

18
C[S@](=O)/C=C\CCC#N conformer 1, 0.00 kcal/mol
C -1.4541 -1.6166 -1.4430
S -0.6879 -1.7735 0.1715
O -1.5038 -2.7433 0.9403
C -1.1700 -0.1635 0.7520
C -0.3126 0.7596 1.1900
C 1.1811 0.6556 1.1786
C 1.8061 1.5362 0.0846
C 1.3941 1.0936 -1.2468
N 1.0399 0.7082 -2.2775
H -2.5102 -1.3915 -1.3060
H -1.3379 -2.5820 -1.9297
H -0.9424 -0.8403 -2.0085
H -2.2441 -0.0238 0.8091
H -0.7246 1.6902 1.5672
H 1.4943 -0.3758 1.0309
H 1.5742 0.9927 2.1378
H 2.8928 1.4978 0.1418
H 1.5051 2.5765 0.2078

18
C[S@](=O)/C=C\CCC#N conformer 2, 0.10 kcal/mol
C 0.9099 0.3342 -2.7422
S -0.6695 -0.0460 -1.9705
O -1.0941 1.1807 -1.2514
C -0.0085 -1.2070 -0.8035
C -0.2651 -1.2297 0.5064
C -1.1222 -0.2802 1.2952
C -0.3283 0.9288 1.8092
C 0.8345 0.5237 2.6001
N 1.7450 0.1648 3.2159
H 1.3143 -0.5632 -3.2066
H 0.7038 1.0865 -3.4992
H 1.5846 0.7265 -1.9846
H 0.6113 -1.9691 -1.2614
H 0.2225 -2.0139 1.0744
H -1.9362 0.1055 0.6900
H -1.5418 -0.8205 2.1433
H 0.0039 1.5189 0.9566
H -0.9645 1.5601 2.4284

18
C[S@](=O)/C=C\CCC#N conformer 3, 1.29 kcal/mol
C 1.3160 1.9943 -1.9194
S -0.1128 1.8171 -0.8420
O 0.4091 1.7010 0.5411
C -0.5590 0.1987 -1.4224
C -0.9709 -0.8027 -0.6414
C -1.1228 -0.8068 0.8519
C 0.1620 -1.2978 1.5351
C -0.0482 -1.5200 2.9648
N -0.2469 -1.6989 4.0895
H 2.0170 1.1905 -1.7063
H 0.9925 1.9754 -2.9584
H 1.7574 2.9590 -1.6836
H -0.5256 0.0880 -2.4997
H -1.2135 -1.7327 -1.1446
H -1.3525 0.1846 1.2305
H -1.9451 -1.4724 1.1129
H 0.5062 -2.2321 1.0909
H 0.9371 -0.5452 1.4009

18
C[S@](=O)/C=C\CCC#N conformer 4, 1.55 kcal/mol
C -0.1929 -3.0824 0.7695
S 0.8844 -1.6495 0.8951
O 1.5271 -1.7229 2.2272
C -0.4282 -0.4617 1.0343
C -0.6284 0.5338 0.1692
C 0.1619 0.8015 -1.0743
C 0.7128 2.2345 -1.0973
C -0.3629 3.2269 -1.0830
N -1.2421 3.9774 -1.0704
H -0.8358 -3.1118 1.6471
H -0.7773 -3.0149 -0.1460
H 0.4519 -3.9575 0.7479
H -1.0201 -0.5709 1.9365
H -1.4348 1.2304 0.3775
H -0.4776 0.6598 -1.9476
H 0.9953 0.1074 -1.1600
H 1.3127 2.3923 -1.9923
H 1.3538 2.4075 -0.2335

C[S@](=O)C/C=C/C1CC1

| conformer | shape | relative energy (kcal/mol) |
| --- | --- | --- |
| 1 | C1-S2-C4-C5 62°; S2-C4-C5-C6 -118°; C5-C6-C7-C8 -90° | 0.00 |
| 2 | C1-S2-C4-C5 63°; S2-C4-C5-C6 -121°; C5-C6-C7-C8 15° | 0.23 |
| 3 | C1-S2-C4-C5 -73°; S2-C4-C5-C6 114°; C5-C6-C7-C8 -88° | 0.35 |
| 4 | C1-S2-C4-C5 63°; S2-C4-C5-C6 -116°; C5-C6-C7-C8 29° | 0.49 |
| 5 | C1-S2-C4-C5 180°; S2-C4-C5-C6 -98°; C5-C6-C7-C8 92° | 1.08 |

C[S@](=O)C/C=C\C1CC1

| conformer | shape | relative energy (kcal/mol) |
| --- | --- | --- |
| 1 | C1-S2-C4-C5 63°; S2-C4-C5-C6 -108°; C5-C6-C7-C8 -152° | 0.00 |
| 2 | C1-S2-C4-C5 51°; S2-C4-C5-C6 83°; C5-C6-C7-C8 -152° | 0.21 |
| 3 | C1-S2-C4-C5 176°; S2-C4-C5-C6 112°; C5-C6-C7-C8 -145° | 1.03 |
| 4 | C1-S2-C4-C5 62°; S2-C4-C5-C6 -112°; C5-C6-C7-C8 -128° | 1.85 |
| 5 | C1-S2-C4-C5 -66°; S2-C4-C5-C6 -95°; C5-C6-C7-C8 142° | 2.19 |